**Bonds broken and formed (calculated, isolated molecules, 298.15 K, bond dissociation enthalpies in kcal/mol, machine-learned potential, ±0.5 kcal/mol)**

CC(=O)CCC(N)CN + hydrogen peroxide, OO -> CC(=O)CCO + NCC(N)O; broken C-C in CC(=O)CCC(N)CN 83.2, O-O in hydrogen peroxide, OO 50.1; formed C-O in CC(=O)CCO 96.3, C-O in NCC(N)O 94.9; ΔH 133.3 - 191.2 = -57.9 kcal/mol

CC(CCN)CCCO + hydrogen chloride, Cl -> CC(CCN)CC(Cl)CO + hydrogen, [H][H]; broken C-H in CC(CCN)CCCO 97.4, Cl-H in hydrogen chloride, Cl 103.0; formed C-Cl in CC(CCN)CC(Cl)CO 84.9, H-H in hydrogen, [H][H] 104.1; ΔH 200.4 - 189.0 = 11.4 kcal/mol

CCC(CN)CCO + bromine, BrBr -> CCC(CBr)CCO + NBr; broken C-N in CCC(CN)CCO 88.1, Br-Br in bromine, BrBr 46.0; formed C-Br in CCC(CBr)CCO 71.3, N-Br in NBr 52.1; ΔH 134.1 - 123.4 = 10.7 kcal/mol